Calculated bond dissociation enthalpies (gas phase, 298.15 K, ±0.4 kcal/mol)

**FC(F)(F)c1ccc(CN=C=S)cc1**

| bond | radicals formed | bond dissociation enthalpy (kcal/mol) |
| --- | --- | --- |
| C-F | fluorine atom, [F] + F[C](F)c1ccc(CN=C=S)cc1 | 118.7 |
| C-C | F[C](F)F + S=C=NCc1cc[c]cc1 | 110.2 |
| C-C | FC(F)(F)c1cc[c]cc1 + [CH2]N=C=S | 92.5 |
| C-N | [CH2]c1ccc(C(F)(F)F)cc1 + [N]=C=S | 60.1 |
| C-H | FC(F)(F)c1[c]cc(CN=C=S)cc1 + hydrogen atom, [H] | 114.3 |
| C-H | FC(F)(F)c1c[c]c(CN=C=S)cc1 + hydrogen atom, [H] | 113.6 |
| C-H | FC(F)(F)c1ccc([CH]N=C=S)cc1 + hydrogen atom, [H] | 78.9 |

**FC(F)CN=C=S**

| bond | radicals formed | bond dissociation enthalpy (kcal/mol) |
| --- | --- | --- |
| C-F | fluorine atom, [F] + F[CH]CN=C=S | 120.2 |
| C-C | F[CH]F + [CH2]N=C=S | 83.4 |
| C-N | [CH2]C(F)F + [N]=C=S | 72.9 |
| C-H | F[C](F)CN=C=S + hydrogen atom, [H] | 102.8 |
| C-H | FC(F)[CH]N=C=S + hydrogen atom, [H] | 91.3 |

**Fc1ccc(CN=C=S)cc1**

| bond | radicals formed | bond dissociation enthalpy (kcal/mol) |
| --- | --- | --- |
| C-F | fluorine atom, [F] + S=C=NCc1cc[c]cc1 | 126.5 |
| C-C | Fc1cc[c]cc1 + [CH2]N=C=S | 93.3 |
| C-N | [CH2]c1ccc(F)cc1 + [N]=C=S | 60.8 |
| C-H | Fc1[c]cc(CN=C=S)cc1 + hydrogen atom, [H] | 115.5 |
| C-H | Fc1c[c]c(CN=C=S)cc1 + hydrogen atom, [H] | 113.4 |
| C-H | Fc1ccc([CH]N=C=S)cc1 + hydrogen atom, [H] | 79.2 |

**N#CCCN=C=S**

| bond | radicals formed | bond dissociation enthalpy (kcal/mol) |
| --- | --- | --- |
| C-C | [C]#N + [CH2]CN=C=S | 119.6 |
| C-C | [CH2]C#N + [CH2]N=C=S | 72.0 |
| C-N | [CH2]CC#N + [N]=C=S | 72.9 |
| C-H | N#C[CH]CN=C=S + hydrogen atom, [H] | 94.6 |
| C-H | N#CC[CH]N=C=S + hydrogen atom, [H] | 90.8 |

**N#CCN=C=S**

| bond | radicals formed | bond dissociation enthalpy (kcal/mol) |
| --- | --- | --- |
| C-C | [C]#N + [CH2]N=C=S | 103.9 |
| C-N | [CH2]C#N + [N]=C=S | 59.6 |
| C-H | N#C[CH]N=C=S + hydrogen atom, [H] | 83.7 |

**N#Cc1ccc(CN=C=S)cc1**

| bond | radicals formed | bond dissociation enthalpy (kcal/mol) |
| --- | --- | --- |
| C-C | [C]#N + S=C=NCc1cc[c]cc1 | 133.1 |
| C-C | N#Cc1cc[c]cc1 + [CH2]N=C=S | 92.4 |
| C-N | [CH2]c1ccc(C#N)cc1 + [N]=C=S | 59.1 |
| C-H | N#Cc1[c]cc(CN=C=S)cc1 + hydrogen atom, [H] | 114.7 |
| C-H | N#Cc1c[c]c(CN=C=S)cc1 + hydrogen atom, [H] | 113.5 |
| C-H | N#Cc1ccc([CH]N=C=S)cc1 + hydrogen atom, [H] | 78.5 |

**NC(=O)CN=C=S**

| bond | radicals formed | bond dissociation enthalpy (kcal/mol) |
| --- | --- | --- |
| C-N | amino radical, [NH2] + O=[C]CN=C=S | 100.0 |
| C-C | N[C]=O + [CH2]N=C=S | 77.1 |
| C-N | [CH2]C(N)=O + [N]=C=S | 69.6 |
| N-H | [NH]C(=O)CN=C=S + hydrogen atom, [H] | 115.7 |
| C-H | NC(=O)[CH]N=C=S + hydrogen atom, [H] | 86.1 |

**NCCN=C=S**

| bond | radicals formed | bond dissociation enthalpy (kcal/mol) |
| --- | --- | --- |
| C-N | amino radical, [NH2] + [CH2]CN=C=S | 88.1 |
| C-C | [CH2]N + [CH2]N=C=S | 75.0 |
| C-N | [CH2]CN + [N]=C=S | 75.9 |
| N-H | [NH]CCN=C=S + hydrogen atom, [H] | 101.4 |
| C-H | N[CH]CN=C=S + hydrogen atom, [H] | 92.4 |
| C-H | NC[CH]N=C=S + hydrogen atom, [H] | 91.3 |